## Calculated conformers of C=CCC[C@@H](C)OC(=O)Cc1ccc(C#N)cc1 (gas phase, atoms numbered as in the SMILES, hydrogens last, ±0.004 eV)

| conformer | shape | relative energy (eV) |
| --- | --- | --- |
| 1 | C1-C2-C3-C4 -1°; C2-C3-C4-C5 179°; C3-C4-C5-C6 177°; C4-C5-O7-C8 146°; C5-O7-C8-O9 5° | 0.000 |
| 2 | C1-C2-C3-C4 120°; C2-C3-C4-C5 179°; C3-C4-C5-C6 178°; C4-C5-O7-C8 140°; C5-O7-C8-O9 7° | 0.000 |
| 3 | C1-C2-C3-C4 -2°; C2-C3-C4-C5 -174°; C3-C4-C5-C6 -59°; C4-C5-O7-C8 76°; C5-O7-C8-O9 11° | 0.004 |
| 4 | C1-C2-C3-C4 -120°; C2-C3-C4-C5 -161°; C3-C4-C5-C6 -56°; C4-C5-O7-C8 78°; C5-O7-C8-O9 11° | 0.006 |
| 5 | C1-C2-C3-C4 -118°; C2-C3-C4-C5 177°; C3-C4-C5-C6 69°; C4-C5-O7-C8 80°; C5-O7-C8-O9 5° | 0.047 |